## Conformers of CCOCOc1n[nH]c(/C=C/c2ncsn2)c1N, calculated (isolated molecules, atoms numbered as in the SMILES, hydrogens last, machine-learned potential, ±0.004 eV)

conformer: shape | ΔE (eV)
1: C1-C2-O3-C4 177°; C2-O3-C4-O5 67°; O3-C4-O5-C6 74°; C4-O5-C6-N7 10°; N8-C9-C10-C11 171° | 0.000
2: C1-C2-O3-C4 -175°; C2-O3-C4-O5 -71°; O3-C4-O5-C6 179°; C4-O5-C6-N7 2°; N8-C9-C10-C11 -171° | 0.007
3: C1-C2-O3-C4 179°; C2-O3-C4-O5 -69°; O3-C4-O5-C6 -88°; C4-O5-C6-N7 -118°; N8-C9-C10-C11 -168°; hydrogen bond N18-H···O3 2.03 Å | 0.010
4: C1-C2-O3-C4 -178°; C2-O3-C4-O5 -73°; O3-C4-O5-C6 176°; C4-O5-C6-N7 0°; N8-C9-C10-C11 172° | 0.052
5: C1-C2-O3-C4 -98°; C2-O3-C4-O5 72°; O3-C4-O5-C6 -178°; C4-O5-C6-N7 -2°; N8-C9-C10-C11 1° | 0.082